Bond lengths and angles, computed (gas phase, atoms numbered as in the SMILES, hydrogens last)

CS[P@H]CCc1ccccc1:

bond: length (Å)
C1-S2: 1.815
S2-P3: 2.105
P3-C4: 1.848
C4-C5: 1.533
C5-C6: 1.503
C6:C7: 1.396
C7:C8: 1.389
C8:C9: 1.392
C9:C10: 1.390
C10:C11: 1.392
C11:C6: 1.394
C1-H12: 1.086
C1-H13: 1.086
C1-H14: 1.087
P3-H15: 1.411
C4-H16: 1.094
C4-H17: 1.092
C5-H18: 1.092
C5-H19: 1.090
C7-H20: 1.083
C8-H21: 1.081
C9-H22: 1.081
C10-H23: 1.081
C11-H24: 1.083

angle: value (degrees)
C1-S2-P3: 99.3
S2-P3-C4: 103.6
P3-C4-C5: 118.1
C4-C5-C6: 113.1
C5-C6-C7: 120.3
C5-C6-C11: 121.1
C7-C6-C11: 118.6
C6-C7-C8: 120.9
C7-C8-C9: 120.0
C8-C9-C10: 119.6
C9-C10-C11: 120.1
C10-C11-C6: 120.8

CS[P@H]C[SiH3]:

bond: length (Å)
C1-S2: 1.810
S2-P3: 2.093
P3-C4: 1.841
C4-Si5: 1.875
C1-H6: 1.087
C1-H7: 1.088
C1-H8: 1.087
P3-H9: 1.415
C4-H10: 1.092
C4-H11: 1.091
Si5-H12: 1.476
Si5-H13: 1.477
Si5-H14: 1.475

angle: value (degrees)
C1-S2-P3: 104.3
S2-P3-C4: 105.0
P3-C4-Si5: 111.3

CS[P@H]Cc1ccc([N+](=O)[O-])cc1:

bond: length (Å)
C1-S2: 1.815
S2-P3: 2.099
P3-C4: 1.868
C4-C5: 1.497
C5:C6: 1.396
C6:C7: 1.388
C7:C8: 1.386
C8-N9: 1.467
N9=O10: 1.223
N9-O11: 1.222
C8:C12: 1.387
C12:C13: 1.387
C13:C5: 1.398
C1-H14: 1.087
C1-H15: 1.087
C1-H16: 1.086
P3-H17: 1.412
C4-H18: 1.088
C4-H19: 1.092
C6-H20: 1.081
C7-H21: 1.079
C12-H22: 1.078
C13-H23: 1.082

angle: value (degrees)
C1-S2-P3: 99.2
S2-P3-C4: 102.3
P3-C4-C5: 109.3
C4-C5-C6: 120.4
C4-C5-C13: 120.5
C6-C5-C13: 119.0
C5-C6-C7: 120.9
C6-C7-C8: 118.5
C7-C8-N9: 118.9
C7-C8-C12: 122.2
N9-C8-C12: 118.9
C8-N9-O10: 117.6
C8-N9-O11: 117.6
O10-N9-O11: 124.7

C[Si](C)(C)C[P@H]C#N:

bond: length (Å)
C1-Si2: 1.865
Si2-C3: 1.864
Si2-C4: 1.866
Si2-C5: 1.890
C5-P6: 1.835
P6-C7: 1.789
C7#N8: 1.160
C1-H9: 1.091
C1-H10: 1.091
C1-H11: 1.091
C3-H12: 1.091
C3-H13: 1.091
C3-H14: 1.091
C4-H15: 1.091
C4-H16: 1.091
C4-H17: 1.091
C5-H18: 1.091
C5-H19: 1.093
P6-H20: 1.410

angle: value (degrees)
C1-Si2-C3: 110.6
C1-Si2-C4: 110.3
C1-Si2-C5: 109.0
C3-Si2-C4: 110.3
C3-Si2-C5: 107.5
C4-Si2-C5: 109.1
Si2-C5-P6: 112.9
C5-P6-C7: 100.2
P6-C7-N8: 175.6